# Reaction enthalpies from bond strengths, computed (gas phase, 298.15 K, bond dissociation enthalpies in kJ/mol, machine-learned potential, ±2 kJ/mol)

NC(=O)C=CC(=O)OCc1ccc([N+](=O)[O-])cc1 + ClCl → NC(=O)C=CC(=O)OCCl + O=[N+]([O-])c1ccc(Cl)cc1; broken C-C in NC(=O)C=CC(=O)OCc1ccc([N+](=O)[O-])cc1 426, Cl-Cl in ClCl 242; formed C-Cl in NC(=O)C=CC(=O)OCCl 342, C-Cl in O=[N+]([O-])c1ccc(Cl)cc1 404; ΔH 668 - 746 = -78 kJ/mol

NCC=CC(=O)OCC1CO1 + O → OOCC1CO1 + NCC=CC=O; broken O-C in NCC=CC(=O)OCC1CO1 417, O-H in O 496; formed O-O in OOCC1CO1 194, C-H in NCC=CC=O 378; ΔH 913 - 572 = 341 kJ/mol

NCCOC(=O)C=CCF + C → CC=CCF + NCCOC=O; broken C-C in NCCOC(=O)C=CCF 442, C-H in C 438; formed C-C in CC=CCF 429, C-H in NCCOC=O 414; ΔH 880 - 843 = 37 kJ/mol

O=C(C=CB(O)O)OCCO + CCl → C + O=C(C=CB(O)O)OC(Cl)CO; broken H-C in O=C(C=CB(O)O)OCCO 412, C-Cl in CCl 350; formed H-C in C 438, C-Cl in O=C(C=CB(O)O)OC(Cl)CO 347; ΔH 762 - 785 = -23 kJ/mol

O=C(C=CC1CO1)OC[SiH3] + N → N[SiH3] + COC(=O)C=CC1CO1; broken Si-C in O=C(C=CC1CO1)OC[SiH3] 340, N-H in N 449; formed Si-N in N[SiH3] 432, C-H in COC(=O)C=CC1CO1 415; ΔH 789 - 847 = -58 kJ/mol